## Conformers, calculated (isolated molecules, atoms numbered as in the SMILES, hydrogens last, from a machine-learned potential, ±0.4 kJ/mol)

### C[C@@H](C(=O)O)[Si](C)(C)c1ccncc1/C=N\O

conformer: shape, ΔE (kJ/mol)
- 1: C1-C2-C3-O4 30°; C2-C3-O5-H22 -178°; C1-C2-Si6-C7 -158°; C2-Si6-C9-C10 103°; C13-C14-C15-N16 57°, 0.00
- 2: C1-C2-C3-O4 -135°; C2-C3-O5-H22 178°; C1-C2-Si6-C7 -41°; C2-Si6-C9-C10 126°; C13-C14-C15-N16 72°, 0.71
- 3: C1-C2-C3-O4 45°; C2-C3-O5-H22 -176°; C1-C2-Si6-C7 78°; C2-Si6-C9-C10 -87°; C13-C14-C15-N16 -54°, 1.81
- 4: C1-C2-C3-O4 25°; C2-C3-O5-H22 -179°; C1-C2-Si6-C7 180°; C2-Si6-C9-C10 -17°; C13-C14-C15-N16 45°, 3.94

### CSc1cscc1OC(=O)[C@@]12CCC[C@@]1(/C=N/O)CC[C@@H]2/C=N/O

- 1: C1-S2-C3-C4 107°; C6-C7-O8-C9 100°; C7-O8-C9-O10 -8°; O8-C9-C11-C12 62°; C14-C15-C16-N17 133°, 0.00
- 2: C1-S2-C3-C4 81°; C6-C7-O8-C9 -109°; C7-O8-C9-O10 6°; O8-C9-C11-C12 70°; C14-C15-C16-N17 130°, 1.04
- 3: C1-S2-C3-C4 108°; C6-C7-O8-C9 100°; C7-O8-C9-O10 -6°; O8-C9-C11-C12 60°; C14-C15-C16-N17 -1°, 1.09
- 4: C1-S2-C3-C4 80°; C6-C7-O8-C9 -111°; C7-O8-C9-O10 10°; O8-C9-C11-C12 167°; C14-C15-C16-N17 129°, 1.81
- 5: C1-S2-C3-C4 -5°; C6-C7-O8-C9 100°; C7-O8-C9-O10 -5°; O8-C9-C11-C12 66°; C14-C15-C16-N17 -5°, 3.56

### CSc1cscc1OC(=O)[C@@]12CCC[C@]1(/C=N/O)CC[C@@H]2/C=N/O

- 1: C1-S2-C3-C4 109°; C6-C7-O8-C9 98°; C7-O8-C9-O10 -1°; O8-C9-C11-C12 -44°; C14-C15-C16-N17 -4°, 0.00
- 2: C1-S2-C3-C4 -5°; C6-C7-O8-C9 93°; C7-O8-C9-O10 4°; O8-C9-C11-C12 -51°; C14-C15-C16-N17 -8°, 6.49
- 3: C1-S2-C3-C4 130°; C6-C7-O8-C9 67°; C7-O8-C9-O10 -1°; O8-C9-C11-C12 123°; C14-C15-C16-N17 138°, 8.14
- 4: C1-S2-C3-C4 122°; C6-C7-O8-C9 61°; C7-O8-C9-O10 -6°; O8-C9-C11-C12 122°; C14-C15-C16-N17 122°, 9.69
- 5: C1-S2-C3-C4 -3°; C6-C7-O8-C9 14°; C7-O8-C9-O10 -4°; O8-C9-C11-C12 -175°; C14-C15-C16-N17 24°, 12.03